Electron affinities of radicals (calculated, gas phase, 298.15 K, ±0.5 kcal/mol):

radical	anion	electron affinity (kcal/mol)
[C]#CCCC(O)=CC	[C-]#CCCC(O)=CC	80.4
C#CCCC([O])=CC	C#CCCC([O-])=CC	42.5
CCC([NH])CC	CCC([NH-])CC	21.3
[CH2]C(=O)NCCBr	[CH2-]C(=O)NCCBr	40.4
CC(=O)[N]CCBr	CC(=O)[N-]CCBr	70.6
[CH2]S(=O)(=O)N1CCCO1	[CH2-]S(=O)(=O)N1CCCO1	56.4
C=Cc1ccoc1[N]N	C=Cc1ccoc1[N-]N	26.9
C=Cc1ccoc1N[NH]	C=Cc1ccoc1N[NH-]	19.2
[CH2]C(=O)OC1CO1	[CH2-]C(=O)OC1CO1	48.0